## Reaction enthalpies from bond strengths, computed (gas phase, 298.15 K, bond dissociation enthalpies in kJ/mol, from a machine-learned potential, ±2 kJ/mol)

CC=C(C)O + N -> CC(O)=CN + C
Broken: C-C in CC=C(C)O 428, N-H in N 449
Formed: C-N in CC(O)=CN 431, C-H in C 438
ΔH = 877 - 869 = 8 kJ/mol

C=CCC(C#CC)=NO + Cl -> CCl + C#CC(CC=C)=NO
Broken: C-C in C=CCC(C#CC)=NO 526, Cl-H in Cl 431
Formed: C-Cl in CCl 350, C-H in C#CC(CC=C)=NO 553
ΔH = 957 - 903 = 54 kJ/mol

OCc1cc(Cc2ccccc2)ccn1 + Cl -> OCc1nccc(Cc2ccccc2)c1Cl + [H][H]
Broken: C-H in OCc1cc(Cc2ccccc2)ccn1 474, Cl-H in Cl 431
Formed: C-Cl in OCc1nccc(Cc2ccccc2)c1Cl 410, H-H in [H][H] 435
ΔH = 905 - 845 = 60 kJ/mol